Enthalpies of homolysis of C=CC(=O)CNC(C)=O, calculated (isolated molecules, 298.15 K, ±2 kJ/mol)

bond,radicals formed,enthalpy of homolysis (kJ/mol)
C-C,C=C[C]=O + [CH2]NC(C)=O,329.5
C-H,C=CC(=O)[CH]NC(C)=O + [H],335.6
C-C,C=CC(=O)CN[C]=O + [CH3],373.3
C-N,[CH2]C(=O)C=C + CC([NH])=O,383.6
C-N,C=CC(=O)C[NH] + C[C]=O,408.6
C-C,[CH]=C + CC(=O)NC[C]=O,410.3
C-H,[CH2]C(=O)NCC(=O)C=C + [H],412.0
C-H,C=[C]C(=O)CNC(C)=O + [H],455.4
C-H,[CH]=CC(=O)CNC(C)=O + [H],465.5
N-H,C=CC(=O)C[N]C(C)=O + [H],465.9